# Bonds broken and formed, computed (gas phase, 298.15 K, bond dissociation enthalpies in kJ/mol, machine-learned potential, ±2 kJ/mol)

CNc1ncns1 + ClCl → ClCNc1ncns1 + Cl; broken C-H in CNc1ncns1 387.9, Cl-Cl in ClCl 242.0; formed C-Cl in ClCNc1ncns1 322.3, H-Cl in Cl 431.1; ΔH 629.9 - 753.4 = -123.5 kJ/mol